Effects of one substituent (calculated, isolated molecules, 298.15 K, machine-learned potential, ±2 kJ/mol)

Bond dissociation enthalpy:

| substituent | molecule | product | bond dissociation enthalpy (kJ/mol) |
| --- | --- | --- | --- |
| aminomethyl | C#CCC(CN)OC(C)=O | C#CCC(CN)O[C]=O + [CH3] | 393 |
| methyl | C#CCC(C)OC(C)=O | C#CCC(C)O[C]=O + [CH3] | 394 |
| 4-chlorophenyl | C#CCC(OC(C)=O)c1ccc(Cl)cc1 | C#CCC(O[C]=O)c1ccc(Cl)cc1 + [CH3] | 395 |
| H | C#CCCOC(C)=O | C#CCCO[C]=O + [CH3] | 396 |
| fluoro | C#CCC(F)OC(C)=O | C#CCC(F)O[C]=O + [CH3] | 397 |
| silyl | C#CCC([SiH3])OC(C)=O | C#CCC([SiH3])O[C]=O + [CH3] | 398 |

| substituent | molecule | product | bond dissociation enthalpy (kJ/mol) |
| --- | --- | --- | --- |
| phenyl | CC(CCC(=O)O)c1ccccc1 | [CH3] + O=C(O)CC[CH]c1ccccc1 | 326 |
| dimethylamino | CC(CCC(=O)O)N(C)C | [CH3] + CN(C)[CH]CCC(=O)O | 344 |
| amino | CC(N)CCC(=O)O | [CH3] + N[CH]CCC(=O)O | 344 |
| peroxycarboxy | CC(CCC(=O)O)C(=O)OO | [CH3] + O=C(O)CC[CH]C(=O)OO | 351 |
| mercapto | CC(S)CCC(=O)O | [CH3] + O=C(O)CC[CH]S | 352 |
| methoxy | COC(C)CCC(=O)O | CO[CH]CCC(=O)O + [CH3] | 363 |
| ethyl | CCC(C)CCC(=O)O | CC[CH]CCC(=O)O + [CH3] | 366 |
| nitro | CC(CCC(=O)O)[N+](=O)[O-] | [CH3] + O=C(O)CC[CH][N+](=O)[O-] | 370 |
| H | CCCCC(=O)O | [CH3] + [CH2]CCC(=O)O | 375 |
| methylsulfonyl | CC(CCC(=O)O)S(C)(=O)=O | [CH3] + CS(=O)(=O)[CH]CCC(=O)O | 378 |
| sulfooxy | CC(CCC(=O)O)OS(=O)(=O)O | [CH3] + O=C(O)CC[CH]OS(=O)(=O)O | 388 |
| fluoro | CC(F)CCC(=O)O | [CH3] + O=C(O)CC[CH]F | 390 |

Oxime formation with NO:

| substituent | molecule | product | reaction enthalpy (kJ/mol) |
| --- | --- | --- | --- |
| carboxy | O=CC(CB(O)O)C(=O)O | O=C(O)C(C=NO)CB(O)O + O | -58 |
| 4-methylphenyl | Cc1ccc(C(C=O)CB(O)O)cc1 | Cc1ccc(C(C=NO)CB(O)O)cc1 + O | -55 |
| methylsulfonyl | CS(=O)(=O)C(C=O)CB(O)O | CS(=O)(=O)C(C=NO)CB(O)O + O | -55 |
| cyanomethyl | N#CCC(C=O)CB(O)O | N#CCC(C=NO)CB(O)O + O | -54 |
| isopropyl | CC(C)C(C=O)CB(O)O | CC(C)C(C=NO)CB(O)O + O | -52 |
| H | O=CCCB(O)O | ON=CCCB(O)O + O | -39 |